Reaction enthalpies from bond strengths, computed (gas phase, 298.15 K, bond dissociation enthalpies in kcal/mol, machine-learned potential, ±0.5 kcal/mol)

CC(C)(C)COC(=O)C(O)F + S -> CC(C)(C)S + COC(=O)C(O)F: ΔH 6.4 kcal/mol
  broken: C-C in CC(C)(C)COC(=O)C(O)F 88.9, S-H in S 90.9
  formed: C-S in CC(C)(C)S 73.0, C-H in COC(=O)C(O)F 100.4